Electron affinities of radicals, computed (gas phase, 298.15 K, from a machine-learned potential, ±0.6 kcal/mol)

| radical | anion | electron affinity (kcal/mol) |
| --- | --- | --- |
| [CH2]S(=O)(=O)c1cc(N)cc(CO)n1 | [CH2-]S(=O)(=O)c1cc(N)cc(CO)n1 | 57.3 |
| CS(=O)(=O)c1cc([NH])cc(CO)n1 | CS(=O)(=O)c1cc([NH-])cc(CO)n1 | 72.2 |
| CS(=O)(=O)c1cc(N)cc(C[O])n1 | CS(=O)(=O)c1cc(N)cc(C[O-])n1 | 58.7 |